Calculated electron affinities of radicals (isolated molecules, 298.15 K, machine-learned potential, ±2 kJ/mol)

{"radical": "COCC#CC[NH]", "anion": "COCC#CC[NH-]", "electron_affinity_kj_per_mol": 107.0}
{"radical": "[CH2]C(=O)OCC#CCOC", "anion": "[CH2-]C(=O)OCC#CCOC", "electron_affinity_kj_per_mol": 190.5}